Bonds broken and formed, calculated (isolated molecules, 298.15 K, bond dissociation enthalpies in kcal/mol, machine-learned potential, ±0.5 kcal/mol):

CSCCCC(C)(C)C + hydrogen fluoride (F) → CSCF + CCC(C)(C)C; broken C-C in CSCCCC(C)(C)C 80.9, F-H in hydrogen fluoride (F) 136.3; formed C-F in CSCF 104.7, C-H in CCC(C)(C)C 100.7; ΔH 217.2 - 205.4 = 11.8 kcal/mol